Computed bond dissociation enthalpies (gas phase, 298.15 K, some bonds left out, ±0.5 kcal/mol):

**O=C1NC(CCl)C1S**

| bond | radicals formed | bond dissociation enthalpy (kcal/mol) |
| --- | --- | --- |
| C-C | O=C1N[CH]C1S + [CH2]Cl | 88.0 |
| C-Cl | [CH2]C1NC(=O)C1S + [Cl] | 83.8 |
| C-S | O=C1[CH]C(CCl)N1 + [SH] | 74.6 |
| C-H | O=C1N[C](CCl)C1S + [H] | 95.6 |
| C-H | O=C1NC([CH]Cl)C1S + [H] | 97.6 |
| C-H | O=C1NC(CCl)[C]1S + [H] | 90.3 |
| S-H | O=C1NC(CCl)C1[S] + [H] | 86.5 |

**O=C1NC(CO)C1F**

| bond | radicals formed | bond dissociation enthalpy (kcal/mol) |
| --- | --- | --- |
| C-C | O=C1N[CH]C1F + [CH2]O | 86.8 |
| C-O | [CH2]C1NC(=O)C1F + [OH] | 94.0 |
| C-F | O=C1[CH]C(CO)N1 + [F] | 109.2 |
| N-H | O=C1[N]C(CO)C1F + [H] | 108.4 |
| C-H | O=C1N[C](CO)C1F + [H] | 97.6 |
| C-H | O=C1NC([CH]O)C1F + [H] | 94.0 |
| O-H | [O]CC1NC(=O)C1F + [H] | 106.5 |
| C-H | O=C1NC(CO)[C]1F + [H] | 98.3 |

**O=C1NC(F)C1C(F)(F)F**

| bond | radicals formed | bond dissociation enthalpy (kcal/mol) |
| --- | --- | --- |
| C-F | O=C1N[CH]C1C(F)(F)F + [F] | 115.7 |
| C-C | O=C1[CH]C(F)N1 + F[C](F)F | 97.9 |
| C-F | O=C1NC(F)C1[C](F)F + [F] | 126.2 |
| N-H | O=C1[N]C(F)C1C(F)(F)F + [H] | 114.2 |
| C-H | O=C1N[C](F)C1C(F)(F)F + [H] | 102.5 |
| C-H | O=C1NC(F)[C]1C(F)(F)F + [H] | 105.3 |

**O=C1NC(F)C1C1CCC1**

| bond | radicals formed | bond dissociation enthalpy (kcal/mol) |
| --- | --- | --- |
| C-F | O=C1N[CH]C1C1CCC1 + [F] | 116.9 |
| C-C | O=C1[CH]C(F)N1 + [CH]1CCC1 | 93.5 |
| N-H | O=C1[N]C(F)C1C1CCC1 + [H] | 110.6 |
| C-H | O=C1N[C](F)C1C1CCC1 + [H] | 101.6 |
| C-H | O=C1NC(F)[C]1C1CCC1 + [H] | 97.4 |
| C-H | O=C1NC(F)C1[C]1CCC1 + [H] | 97.9 |
| C-H | O=C1NC(F)C1C1[CH]CC1 + [H] | 100.5 |
| C-H | O=C1NC(F)C1C1C[CH]C1 + [H] | 100.7 |